# Calculated conformers (isolated molecules, atoms numbered as in the SMILES, hydrogens last, machine-learned potential, ±0.004 eV)

## C=C/C=C(/C(=O)CCl)c1ccco1

conformer,shape,relative energy (eV)
1,C1-C2-C3-C4 -173°; C3-C4-C5-O6 18°; C4-C5-C7-Cl8 54°; C3-C4-C9-C10 40°,0.000
2,C1-C2-C3-C4 -180°; C3-C4-C5-O6 -179°; C4-C5-C7-Cl8 -74°; C3-C4-C9-C10 161°,0.033
3,C1-C2-C3-C4 176°; C3-C4-C5-O6 -12°; C4-C5-C7-Cl8 -169°; C3-C4-C9-C10 -49°,0.033
4,C1-C2-C3-C4 179°; C3-C4-C5-O6 -23°; C4-C5-C7-Cl8 -54°; C3-C4-C9-C10 133°,0.054

## Nc1cccc(C(=O)OCC2CC2)c1

conformer,shape,relative energy (eV)
1,H15-N1-C2-C3 28°; C5-C6-C7-O8 179°; C6-C7-O9-C10 179°; C7-O9-C10-C11 -78°; O9-C10-C11-C12 -76°,0.000
2,H15-N1-C2-C3 -28°; C5-C6-C7-O8 177°; C6-C7-O9-C10 178°; C7-O9-C10-C11 -96°; O9-C10-C11-C12 153°,0.000
3,H15-N1-C2-C3 -158°; C5-C6-C7-O8 177°; C6-C7-O9-C10 -179°; C7-O9-C10-C11 179°; O9-C10-C11-C12 152°,0.004
4,H15-N1-C2-C3 157°; C5-C6-C7-O8 -1°; C6-C7-O9-C10 179°; C7-O9-C10-C11 -95°; O9-C10-C11-C12 84°,0.009
5,H15-N1-C2-C3 28°; C5-C6-C7-O8 -1°; C6-C7-O9-C10 -179°; C7-O9-C10-C11 -180°; O9-C10-C11-C12 152°,0.013

## CN(C)Cc1cccc(-c2ccc(N)cc2)c1

conformer,shape,relative energy (eV)
1,C1-N2-C4-C5 -67°; N2-C4-C5-C6 131°; C8-C9-C10-C11 36°; C12-C13-N14-H31 27°,0.000
2,C1-N2-C4-C5 -67°; N2-C4-C5-C6 -55°; C8-C9-C10-C11 -38°; C12-C13-N14-H31 27°,0.006
3,C1-N2-C4-C5 -173°; N2-C4-C5-C6 -122°; C8-C9-C10-C11 -144°; C12-C13-N14-H31 -28°,0.010
4,C1-N2-C4-C5 64°; N2-C4-C5-C6 -87°; C8-C9-C10-C11 40°; C12-C13-N14-H31 -26°,0.054